**Computed electron affinities of radicals (gas phase, 298.15 K, ±2 kJ/mol)**

| radical | anion | electron affinity (kJ/mol) |
| --- | --- | --- |
| COCCC(C[NH])CN(C)C | COCCC(C[NH-])CN(C)C | 87 |